**Computed bond lengths and angles of C[C@@H](Br)C(N)=O (gas phase, atoms numbered as in the SMILES, hydrogens last)**

bond	length (Å)
C1-C2	1.517
C2-Br3	1.958
C2-C4	1.524
C4-N5	1.348
C4=O6	1.217

angle	value (degrees)
C1-C2-Br3	109.7
C1-C2-C4	110.2
Br3-C2-C4	114.2
C2-C4-N5	118.7
C2-C4-O6	117.5
N5-C4-O6	123.8